## Computed enthalpies of isomers of C16H21NOS2 (isolated molecules, 298.15 K, machine-learned potential, ±4 kJ/mol)

isomer: relative enthalpy (kJ/mol)
O=C(N[C@@H]1CC[C@@H]2SC[C@H]3CCCC[C@]321)c1cccs1: 0
CC(C)Cc1cc2ccc(S[C@@H]3CCOC3)c(N)c2s1: 61
C(=C\C1CCOCC1)/CS[C@@H]1SCCc2cnccc21: 170